Bonds broken and formed, computed (gas phase, 298.15 K, bond dissociation enthalpies in kJ/mol, from a machine-learned potential, ±2 kJ/mol):

CN(C)C=CS + hydrogen peroxide (OO) → water (O) + CN(C)C(O)=CS
Broken: H-C in CN(C)C=CS 436, O-O in hydrogen peroxide (OO) 210
Formed: H-O in water (O) 496, C-O in CN(C)C(O)=CS 456
ΔH = 646 - 952 = -306 kJ/mol

CC(C)(C)COc1ccccc1 + methane (C) → CCC(C)(C)C + phenol (Oc1ccccc1)
Broken: C-O in CC(C)(C)COc1ccccc1 287, C-H in methane (C) 438
Formed: C-C in CCC(C)(C)C 373, O-H in phenol (Oc1ccccc1) 367
ΔH = 725 - 740 = -15 kJ/mol